Calculated electron affinities of radicals (isolated molecules, 298.15 K, ±0.6 kcal/mol):

radical: anion; electron affinity (kcal/mol)
CNCc1nnn([CH]C(N)=O)c1[Si](C)(C)C: CNCc1nnn([CH-]C(N)=O)c1[Si](C)(C)C; 50.6
CNCc1nnn(CC([NH])=O)c1[Si](C)(C)C: CNCc1nnn(CC([NH-])=O)c1[Si](C)(C)C; 85.0